## Conformers of NCC1=CC(=O)C=CC1=O (computed, gas phase, atoms numbered as in the SMILES, hydrogens last, ±0.1 kcal/mol)

| conformer | shape | ΔE (kcal/mol) |
| --- | --- | --- |
| 1 | H11-N1-C2-C3 -55°; N1-C2-C3-C4 111° | 0.00 |
| 2 | H11-N1-C2-C3 -167°; N1-C2-C3-C4 3° | 0.16 |
| 3 | H11-N1-C2-C3 61°; N1-C2-C3-C4 0° | 0.52 |
| 4 | H11-N1-C2-C3 -169°; N1-C2-C3-C4 116° | 0.68 |